**Conformers (computed, isolated molecules, atoms numbered as in the SMILES, hydrogens last, from a machine-learned potential, ±0.004 eV)**

O=C(O)/C=C/C=C\C=C/OC(F)(F)F

conformer: shape, energy above the lowest (eV)
- 1: O1-C2-O3-H15 0°; O1-C2-C4-C5 0°; C4-C5-C6-C7 -180°; C6-C7-C8-C9 -180°; C8-C9-O10-C11 -180°, 0.000
- 2: O1-C2-O3-H15 0°; O1-C2-C4-C5 179°; C4-C5-C6-C7 180°; C6-C7-C8-C9 -180°; C8-C9-O10-C11 180°, 0.022
- 3: O1-C2-O3-H15 0°; O1-C2-C4-C5 1°; C4-C5-C6-C7 38°; C6-C7-C8-C9 -175°; C8-C9-O10-C11 -175°, 0.146
- 4: O1-C2-O3-H15 0°; O1-C2-C4-C5 0°; C4-C5-C6-C7 175°; C6-C7-C8-C9 -49°; C8-C9-O10-C11 172°, 0.156
- 5: O1-C2-O3-H15 0°; O1-C2-C4-C5 0°; C4-C5-C6-C7 -176°; C6-C7-C8-C9 49°; C8-C9-O10-C11 171°, 0.156

CCCNC(=O)OCC#N

- 1: C1-C2-C3-N4 62°; C2-C3-N4-C5 77°; C3-N4-C5-O6 8°; N4-C5-O7-C8 175°; C5-O7-C8-C9 -81°, 0.000
- 2: C1-C2-C3-N4 -179°; C2-C3-N4-C5 80°; C3-N4-C5-O6 6°; N4-C5-O7-C8 -175°; C5-O7-C8-C9 81°, 0.005
- 3: C1-C2-C3-N4 -180°; C2-C3-N4-C5 81°; C3-N4-C5-O6 7°; N4-C5-O7-C8 -179°; C5-O7-C8-C9 -180°, 0.008
- 4: C1-C2-C3-N4 -63°; C2-C3-N4-C5 101°; C3-N4-C5-O6 4°; N4-C5-O7-C8 -180°; C5-O7-C8-C9 178°, 0.011
- 5: C1-C2-C3-N4 -63°; C2-C3-N4-C5 -82°; C3-N4-C5-O6 -5°; N4-C5-O7-C8 178°; C5-O7-C8-C9 179°, 0.012

O=C(O)Cc1cccc(OC(F)(F)F)c1

- 1: O1-C2-O3-H16 0°; O1-C2-C4-C5 -2°; C2-C4-C5-C6 90°; C8-C9-O10-C11 92°; C9-O10-C11-F12 61°, 0.000
- 2: O1-C2-O3-H16 -2°; O1-C2-C4-C5 102°; C2-C4-C5-C6 -83°; C8-C9-O10-C11 178°; C9-O10-C11-F12 -179°, 0.006
- 3: O1-C2-O3-H16 2°; O1-C2-C4-C5 -92°; C2-C4-C5-C6 -98°; C8-C9-O10-C11 179°; C9-O10-C11-F12 61°, 0.010
- 4: O1-C2-O3-H16 1°; O1-C2-C4-C5 13°; C2-C4-C5-C6 110°; C8-C9-O10-C11 -178°; C9-O10-C11-F12 179°, 0.014
- 5: O1-C2-O3-H16 0°; O1-C2-C4-C5 1°; C2-C4-C5-C6 -88°; C8-C9-O10-C11 0°; C9-O10-C11-F12 60°, 0.018

CCCNS(=O)(=O)c1cccc(OC(C)=O)c1

- 1: C1-C2-C3-N4 180°; C2-C3-N4-S5 -172°; C3-N4-S5-O6 51°; N4-S5-C8-C9 -94°; C11-C12-O13-C14 120°, 0.000
- 2: C1-C2-C3-N4 -180°; C2-C3-N4-S5 -171°; C3-N4-S5-O6 -175°; N4-S5-C8-C9 95°; C11-C12-O13-C14 -125°, 0.018
- 3: C1-C2-C3-N4 -65°; C2-C3-N4-S5 163°; C3-N4-S5-O6 175°; N4-S5-C8-C9 -96°; C11-C12-O13-C14 125°, 0.020
- 4: C1-C2-C3-N4 64°; C2-C3-N4-S5 -142°; C3-N4-S5-O6 -32°; N4-S5-C8-C9 83°; C11-C12-O13-C14 -122°, 0.032
- 5: C1-C2-C3-N4 -65°; C2-C3-N4-S5 152°; C3-N4-S5-O6 167°; N4-S5-C8-C9 113°; C11-C12-O13-C14 -79°, 0.070

COc1ccc(/C=C/C=C\O)cc1

- 1: C1-O2-C3-C4 0°; C5-C6-C7-C8 -174°; C7-C8-C9-C10 -180°; C9-C10-O11-H23 0°, 0.000
- 2: C1-O2-C3-C4 -1°; C5-C6-C7-C8 12°; C7-C8-C9-C10 -179°; C9-C10-O11-H23 1°, 0.010
- 3: C1-O2-C3-C4 -1°; C5-C6-C7-C8 179°; C7-C8-C9-C10 179°; C9-C10-O11-H23 -179°, 0.011
- 4: C1-O2-C3-C4 179°; C5-C6-C7-C8 -177°; C7-C8-C9-C10 180°; C9-C10-O11-H23 180°, 0.019
- 5: C1-O2-C3-C4 -1°; C5-C6-C7-C8 164°; C7-C8-C9-C10 -39°; C9-C10-O11-H23 -6°, 0.047

COc1ccc(/C=C\C=C/O)cc1

- 1: C1-O2-C3-C4 -179°; C5-C6-C7-C8 147°; C7-C8-C9-C10 170°; C9-C10-O11-H23 -4°, 0.000
- 2: C1-O2-C3-C4 -179°; C5-C6-C7-C8 -34°; C7-C8-C9-C10 169°; C9-C10-O11-H23 -5°, 0.001
- 3: C1-O2-C3-C4 1°; C5-C6-C7-C8 -26°; C7-C8-C9-C10 -41°; C9-C10-O11-H23 6°, 0.004
- 4: C1-O2-C3-C4 -178°; C5-C6-C7-C8 27°; C7-C8-C9-C10 42°; C9-C10-O11-H23 -5°, 0.009